Bond lengths and angles, computed (isolated molecules, atoms numbered as in the SMILES, hydrogens last)

CCOc1cc(S[C@@H]2C[C@@H](Br)C[C@@H]3N[C@H]32)nnn1:

bond: length (Å)
- C1-C2: 1.506
- C2-O3: 1.443
- O3-C4: 1.329
- C4:C5: 1.386
- C5:C6: 1.381
- C6-S7: 1.743
- S7-C8: 1.821
- C8-C9: 1.580
- C9-C10: 1.559
- C10-Br11: 1.956
- C10-C12: 1.567
- C12-C13: 1.506
- C13-N14: 1.478
- N14-C15: 1.467
- C6:N16: 1.349
- N16:N17: 1.313
- N17:N18: 1.320
- N18:C4: 1.336
- C15-C8: 1.496
- C15-C13: 1.474
- C1-H19: 1.089
- C1-H20: 1.088
- C1-H21: 1.088
- C2-H22: 1.088
- C2-H23: 1.088
- C5-H24: 1.079
- C8-H25: 1.091
- C9-H26: 1.090
- C9-H27: 1.088
- C10-H28: 1.084
- C12-H29: 1.088
- C12-H30: 1.090
- C13-H31: 1.084
- N14-H32: 1.015
- C15-H33: 1.082

angle: value (degrees)
- C1-C2-O3: 106.6
- C2-O3-C4: 117.2
- O3-C4-C5: 118.4
- O3-C4-N18: 119.0
- C5-C4-N18: 122.5
- C4-C5-C6: 114.9
- C5-C6-S7: 119.3
- C5-C6-N16: 121.5
- S7-C6-N16: 119.2
- C6-S7-C8: 105.0
- S7-C8-C9: 116.2
- S7-C8-C15: 119.1
- C9-C8-C15: 102.7
- C8-C9-C10: 114.9

CCOc1cc(S[C@@H]2C[C@H](Br)C[C@@H]3N[C@@H]32)nnn1:

bond: length (Å)
- C1-C2: 1.506
- C2-O3: 1.442
- O3-C4: 1.330
- C4:C5: 1.385
- C5:C6: 1.381
- C6-S7: 1.746
- S7-C8: 1.820
- C8-C9: 1.529
- C9-C10: 1.518
- C10-Br11: 1.953
- C10-C12: 1.519
- C12-C13: 1.516
- C13-N14: 1.472
- N14-C15: 1.463
- C6:N16: 1.350
- N16:N17: 1.313
- N17:N18: 1.322
- N18:C4: 1.335
- C15-C8: 1.505
- C15-C13: 1.488
- C1-H19: 1.089
- C1-H20: 1.088
- C1-H21: 1.088
- C2-H22: 1.088
- C2-H23: 1.088
- C5-H24: 1.080
- C8-H25: 1.090
- C9-H26: 1.088
- C9-H27: 1.091
- C10-H28: 1.089
- C12-H29: 1.089
- C12-H30: 1.090
- C13-H31: 1.082
- N14-H32: 1.012
- C15-H33: 1.081

angle: value (degrees)
- C1-C2-O3: 106.6
- C2-O3-C4: 117.1
- O3-C4-C5: 118.5
- O3-C4-N18: 119.0
- C5-C4-N18: 122.5
- C4-C5-C6: 114.8
- C5-C6-S7: 119.5
- C5-C6-N16: 121.6
- S7-C6-N16: 118.9
- C6-S7-C8: 102.1
- S7-C8-C9: 107.0
- S7-C8-C15: 111.6
- C9-C8-C15: 112.3
- C8-C9-C10: 108.1

CCOc1cc(Sc2ccc([Si@@](C)(CCN)CP(C)C)cn2)cs1:

bond: length (Å)
- C1-C2: 1.506
- C2-O3: 1.429
- O3-C4: 1.344
- C4:C5: 1.365
- C5:C6: 1.433
- C6-S7: 1.757
- S7-C8: 1.768
- C8:C9: 1.396
- C9:C10: 1.386
- C10:C11: 1.401
- C11-Si12: 1.872
- Si12-C13: 1.866
- Si12-C14: 1.873
- C14-C15: 1.522
- C15-N16: 1.464
- Si12-C17: 1.877
- C17-P18: 1.845
- P18-C19: 1.838
- P18-C20: 1.836
- C11:C21: 1.397
- C21:N22: 1.335
- C6:C23: 1.363
- C23:S24: 1.720
- S24:C4: 1.730
- N22:C8: 1.333
- C1-H25: 1.089
- C1-H26: 1.088
- C1-H27: 1.088
- C2-H28: 1.092
- C2-H29: 1.093
- C5-H30: 1.078
- C9-H31: 1.080
- C10-H32: 1.083
- C13-H33: 1.092
- C13-H34: 1.091
- C13-H35: 1.091
- C14-H36: 1.096
- C14-H37: 1.094
- C15-H38: 1.097
- C15-H39: 1.092
- N16-H40: 1.012
- N16-H41: 1.012
- C17-H42: 1.095
- C17-H43: 1.096
- C19-H44: 1.090
- C19-H45: 1.089
- C19-H46: 1.091
- C20-H47: 1.089
- C20-H48: 1.092
- C20-H49: 1.090
- C21-H50: 1.085
- C23-H51: 1.077

angle: value (degrees)
- C1-C2-O3: 107.5
- C2-O3-C4: 114.6
- O3-C4-C5: 131.0
- O3-C4-S24: 116.6
- C5-C4-S24: 112.5
- C4-C5-C6: 111.2
- C5-C6-S7: 123.7
- C5-C6-C23: 113.3
- S7-C6-C23: 123.0
- C6-S7-C8: 101.9
- S7-C8-C9: 124.1
- S7-C8-N22: 112.6
- C9-C8-N22: 123.4
- C8-C9-C10: 117.8

CCOc1cc(Sc2cncc(OCc3ncon3)n2)sn1:

bond: length (Å)
- C1-C2: 1.506
- C2-O3: 1.436
- O3-C4: 1.334
- C4:C5: 1.425
- C5:C6: 1.365
- C6-S7: 1.751
- S7-C8: 1.776
- C8:C9: 1.385
- C9:N10: 1.341
- N10:C11: 1.321
- C11:C12: 1.404
- C12-O13: 1.346
- O13-C14: 1.419
- C14-C15: 1.500
- C15:N16: 1.376
- N16:C17: 1.291
- C17:O18: 1.331
- O18:N19: 1.401
- C12:N20: 1.313
- C6:S21: 1.713
- S21:N22: 1.651
- N22:C4: 1.316
- N20:C8: 1.334
- N19:C15: 1.302
- C1-H23: 1.088
- C1-H24: 1.089
- C1-H25: 1.088
- C2-H26: 1.088
- C2-H27: 1.090
- C5-H28: 1.077
- C9-H29: 1.080
- C11-H30: 1.081
- C14-H31: 1.085
- C14-H32: 1.089
- C17-H33: 1.076

angle: value (degrees)
- C1-C2-O3: 106.9
- C2-O3-C4: 116.1
- O3-C4-C5: 120.0
- O3-C4-N22: 122.8
- C5-C4-N22: 117.1
- C4-C5-C6: 109.5
- C5-C6-S7: 128.7
- C5-C6-S21: 109.3
- S7-C6-S21: 122.0
- C6-S7-C8: 99.2
- S7-C8-C9: 119.5
- S7-C8-N20: 118.4
- C9-C8-N20: 122.1
- C8-C9-N10: 120.9

CCOc1cc([N+](=O)[O-])nnc1[C@@H](O)[C@@H]1CCCN1:

bond: length (Å)
- C1-C2: 1.512
- C2-O3: 1.436
- O3-C4: 1.338
- C4:C5: 1.378
- C5:C6: 1.391
- C6-N7: 1.487
- N7=O8: 1.226
- N7-O9: 1.211
- C6:N10: 1.307
- N10:N11: 1.337
- N11:C12: 1.320
- C12-C13: 1.510
- C13-O14: 1.408
- C13-C15: 1.525
- C15-C16: 1.535
- C16-C17: 1.544
- C17-C18: 1.544
- C18-N19: 1.467
- C12:C4: 1.413
- N19-C15: 1.465
- C1-H20: 1.088
- C1-H21: 1.088
- C1-H22: 1.089
- C2-H23: 1.090
- C2-H24: 1.086
- C5-H25: 1.076
- C13-H26: 1.092
- O14-H27: 0.966
- C15-H28: 1.095
- C16-H29: 1.091
- C16-H30: 1.087
- C17-H31: 1.088
- C17-H32: 1.089
- C18-H33: 1.088
- C18-H34: 1.091
- N19-H35: 1.016

angle: value (degrees)
- C1-C2-O3: 111.8
- C2-O3-C4: 118.0
- O3-C4-C5: 126.1
- O3-C4-C12: 116.9
- C5-C4-C12: 116.9
- C4-C5-C6: 115.2
- C5-C6-N7: 117.6
- C5-C6-N10: 127.2
- N7-C6-N10: 115.1
- C6-N7-O8: 115.8
- C6-N7-O9: 118.3
- O8-N7-O9: 125.8
- C6-N10-N11: 116.7
- N10-N11-C12: 121.3

CCOc1cc2c([nH]1)[C@@](Br)(N(CCO)C(=O)CB(O)O)CC2:

bond: length (Å)
- C1-C2: 1.506
- C2-O3: 1.428
- O3-C4: 1.341
- C4:C5: 1.380
- C5:C6: 1.423
- C6:C7: 1.365
- C7:N8: 1.381
- C7-C9: 1.476
- C9-Br10: 2.056
- C9-N11: 1.441
- N11-C12: 1.464
- C12-C13: 1.521
- C13-O14: 1.415
- N11-C15: 1.383
- C15=O16: 1.223
- C15-C17: 1.504
- C17-B18: 1.590
- B18-O19: 1.354
- B18-O20: 1.360
- C9-C21: 1.549
- C21-C22: 1.543
- N8:C4: 1.365
- C22-C6: 1.491
- C1-H23: 1.088
- C1-H24: 1.088
- C1-H25: 1.088
- C2-H26: 1.092
- C2-H27: 1.092
- C5-H28: 1.075
- N8-H29: 1.002
- C12-H30: 1.092
- C12-H31: 1.086
- C13-H32: 1.090
- C13-H33: 1.091
- O14-H34: 0.960
- C17-H35: 1.083
- C17-H36: 1.093
- O19-H37: 0.966
- O20-H38: 0.960
- C21-H39: 1.082
- C21-H40: 1.090
- C22-H41: 1.090
- C22-H42: 1.092

angle: value (degrees)
- C1-C2-O3: 107.6
- C2-O3-C4: 114.2
- O3-C4-C5: 133.0
- O3-C4-N8: 116.6
- C5-C4-N8: 110.3
- C4-C5-C6: 105.0
- C5-C6-C7: 108.8
- C5-C6-C22: 139.1
- C7-C6-C22: 111.1
- C6-C7-N8: 108.1
- C6-C7-C9: 113.5
- N8-C7-C9: 136.5
- C7-N8-C4: 107.8
- C7-C9-Br10: 106.4